Calculated positions (Å), displacements from the relaxed shape (Å), forces (eV/Å, ±0.009) and work on the way back, half of force times distance (eV), a distorted molecule. Atoms in the order of the SMILES, hydrogens last

**C#CCc1cccc(/C=C\CC(=O)O)c1**

atom,x (Å),y (Å),z (Å),dx (Å),dy (Å),dz (Å),Fx (eV/Å),Fy (eV/Å),Fz (eV/Å),work (eV)
C1,2.658,-0.678,-1.877,0.000,0.000,0.000,-0.010,-0.006,0.024,0.000
C2,2.700,-0.118,-0.810,0.000,0.000,0.000,-0.011,-0.020,-0.016,0.000
C3,2.700,0.549,0.493,0.000,0.000,0.000,0.030,0.004,0.021,0.000
C4,1.407,0.327,1.247,0.000,0.000,0.000,0.000,-0.036,0.025,0.000
C5,1.415,-0.061,2.582,0.000,0.000,0.000,0.016,0.027,-0.037,0.000
C6,0.214,-0.244,3.263,0.000,0.000,0.000,-0.003,-0.022,0.069,0.000
C7,-0.994,-0.065,2.608,0.000,0.000,0.000,-0.060,-0.005,0.030,0.000
C8,-1.021,0.298,1.257,0.000,0.000,0.000,0.021,0.025,-0.021,0.000
C9,-2.310,0.442,0.562,0.000,0.000,0.000,0.132,-0.138,-0.041,0.000
C10,-2.594,0.027,-0.678,0.000,0.000,0.000,0.044,0.575,-0.372,0.000
C11,-1.680,-0.728,-1.594,0.000,0.000,0.000,-2.152,-4.389,3.640,0.000
C12,-1.094,-0.231,-2.676,-0.028,-0.360,-0.005,1.537,17.723,-0.286,3.211
O13,-0.974,1.327,-2.659,0.000,0.000,0.000,-0.742,-6.956,0.281,0.000
O14,-0.583,-0.625,-3.683,0.000,0.000,0.000,2.267,-6.131,-5.087,0.000
C15,0.189,0.518,0.599,0.000,0.000,0.000,0.004,-0.027,-0.062,0.000
H16,2.627,-1.179,-2.812,0.000,0.000,0.000,0.030,0.006,-0.006,0.000
H17,2.865,1.618,0.343,0.000,0.000,0.000,-0.015,-0.010,-0.012,0.000
H18,3.538,0.181,1.086,0.000,0.000,0.000,-0.015,0.006,-0.013,0.000
H19,2.357,-0.216,3.091,0.000,0.000,0.000,0.012,-0.003,0.017,0.000
H20,0.226,-0.537,4.304,0.000,0.000,0.000,-0.003,0.009,-0.036,0.000
H21,-1.926,-0.223,3.135,0.000,0.000,0.000,0.019,0.004,-0.002,0.000
H22,-3.107,0.908,1.130,0.000,0.000,0.000,-0.015,-0.068,-0.035,0.000
H23,-3.589,0.218,-1.059,0.000,0.000,0.000,0.081,-0.024,-0.068,0.000
H24,-0.847,-1.175,-1.047,0.000,0.000,0.000,-0.052,-0.433,0.438,0.000
H25,-2.212,-1.544,-2.081,0.000,0.000,0.000,-0.616,-1.004,0.777,0.000
H26,-0.176,-0.005,-4.303,0.000,0.000,0.000,-0.431,0.847,0.892,0.000
H27,0.183,0.860,-0.427,0.000,0.000,0.000,-0.069,0.049,-0.125,0.000

Sum of the work: 3.211 eV. Energy above the relaxed shape: 3.952 eV